Reaction energies, calculated (isolated molecules, 298.15 K, ±3 kJ/mol)

{"reaction": "NCCCc1cccc(CO)c1 + nitric acid (O[N+](=O)[O-]) -> NCCCc1cc(CO)cc([N+](=O)[O-])c1 + water (O)", "reaction_enthalpy_kj_per_mol": -131.0}
{"reaction": "NCCCc1cccc(CO)c1 + nitric acid (O[N+](=O)[O-]) -> NCCCc1cc(CO)ccc1[N+](=O)[O-] + water (O)", "reaction_enthalpy_kj_per_mol": -116.8}
{"reaction": "NCCCc1cccc(CO)c1 + methane (C) -> CCCN + Cc1cccc(CO)c1", "reaction_enthalpy_kj_per_mol": 14.8}
{"reaction": "NCCCc1cccc(CO)c1 + chlorine (ClCl) -> NCCCc1ccc(Cl)c(CO)c1 + hydrogen chloride (Cl)", "reaction_enthalpy_kj_per_mol": -124.7}
{"reaction": "NCCCc1cccc(Cc2ccccc2)c1 + methane (C) -> CCCc1cccc(Cc2ccccc2)c1 + methylamine (CN)", "reaction_enthalpy_kj_per_mol": 20.3}
{"reaction": "NCCCc1cccc(Cc2ccccc2)c1 + chlorine (ClCl) -> NC(Cl)CCc1cccc(Cc2ccccc2)c1 + hydrogen chloride (Cl)", "reaction_enthalpy_kj_per_mol": -153.4}
{"reaction": "NCCCc1cccc(Cc2ccccc2)c1 + methane (C) -> Cc1cccc(CCCN)c1 + toluene (Cc1ccccc1)", "reaction_enthalpy_kj_per_mol": 12.0}
{"reaction": "NCCCc1cccc(Cc2ccccc2)c1 + chlorine (ClCl) -> NCCCc1cccc(Cc2ccccc2Cl)c1 + hydrogen chloride (Cl)", "reaction_enthalpy_kj_per_mol": -124.9}
{"reaction": "NCCCc1cccc(Cl)c1 + methane (C) -> CCCc1cccc(Cl)c1 + methylamine (CN)", "reaction_enthalpy_kj_per_mol": 21.9}
{"reaction": "NCCCc1cccc(Cl)c1 + nitric acid (O[N+](=O)[O-]) -> NCCCc1cc(Cl)cc([N+](=O)[O-])c1 + water (O)", "reaction_enthalpy_kj_per_mol": -125.3}
{"reaction": "NCCCc1cccc(Cl)c1 + methane (C) -> CCCN + Cc1cccc(Cl)c1", "reaction_enthalpy_kj_per_mol": 15.7}
{"reaction": "NCCCc1cccc(Cl)c1 + nitric acid (O[N+](=O)[O-]) -> NCCCc1ccc([N+](=O)[O-])c(Cl)c1 + water (O)", "reaction_enthalpy_kj_per_mol": -101.0}
{"reaction": "NCCCc1cccc(O)c1 + chlorine (ClCl) -> NCCCc1cc(O)cc(Cl)c1 + hydrogen chloride (Cl)", "reaction_enthalpy_kj_per_mol": -123.4}
{"reaction": "NCCCc1cccc(O)c1 + nitric acid (O[N+](=O)[O-]) -> NCCCc1cc(O)ccc1[N+](=O)[O-] + water (O)", "reaction_enthalpy_kj_per_mol": -120.0}
{"reaction": "NCCCc1cccc(O)c1 + methane (C) -> CCCN + Cc1cccc(O)c1", "reaction_enthalpy_kj_per_mol": 15.6}
{"reaction": "NCCCc1cccc(O)c1 + chlorine (ClCl) -> NCCC(Cl)c1cccc(O)c1 + hydrogen chloride (Cl)", "reaction_enthalpy_kj_per_mol": -127.4}